# Enthalpies of homolysis, calculated (isolated molecules, 298.15 K, some bonds left out, ±0.5 kcal/mol)

## FC(F)c1ccnc(C(Cl)OCc2nnncc2OC(F)(F)F)n1

{"bond": "C-F", "radicals_formed": "[F] + F[CH]c1ccnc(C(Cl)OCc2nnncc2OC(F)(F)F)n1", "enthalpy_of_homolysis_kcal_per_mol": 106.5}
{"bond": "C-C", "radicals_formed": "F[CH]F + FC(F)(F)Oc1cnnnc1COC(Cl)c1n[c]ccn1", "enthalpy_of_homolysis_kcal_per_mol": 100.4}
{"bond": "C-C", "radicals_formed": "FC(F)c1ccn[c]n1 + FC(F)(F)Oc1cnnnc1CO[CH]Cl", "enthalpy_of_homolysis_kcal_per_mol": 97.5}
{"bond": "C-Cl", "radicals_formed": "FC(F)c1ccnc([CH]OCc2nnncc2OC(F)(F)F)n1 + [Cl]", "enthalpy_of_homolysis_kcal_per_mol": 69.8}
{"bond": "C-O", "radicals_formed": "FC(F)c1ccnc([CH]Cl)n1 + [O]Cc1nnncc1OC(F)(F)F", "enthalpy_of_homolysis_kcal_per_mol": 76.2}
{"bond": "C-O", "radicals_formed": "[O]C(Cl)c1nccc(C(F)F)n1 + [CH2]c1nnncc1OC(F)(F)F", "enthalpy_of_homolysis_kcal_per_mol": 75.2}
{"bond": "C-C", "radicals_formed": "[CH2]OC(Cl)c1nccc(C(F)F)n1 + FC(F)(F)Oc1[c]nnnc1", "enthalpy_of_homolysis_kcal_per_mol": 97.3}
{"bond": "C-O", "radicals_formed": "FC(F)c1ccnc(C(Cl)OCc2[c]cnnn2)n1 + [O]C(F)(F)F", "enthalpy_of_homolysis_kcal_per_mol": 105.9}
{"bond": "C-O", "radicals_formed": "[O]c1cnnnc1COC(Cl)c1nccc(C(F)F)n1 + F[C](F)F", "enthalpy_of_homolysis_kcal_per_mol": 83.6}
{"bond": "C-F", "radicals_formed": "F[C](F)Oc1cnnnc1COC(Cl)c1nccc(C(F)F)n1 + [F]", "enthalpy_of_homolysis_kcal_per_mol": 127.0}
{"bond": "C-H", "radicals_formed": "F[C](F)c1ccnc(C(Cl)OCc2nnncc2OC(F)(F)F)n1 + [H]", "enthalpy_of_homolysis_kcal_per_mol": 94.3}
{"bond": "C-H", "radicals_formed": "FC(F)c1[c]cnc(C(Cl)OCc2nnncc2OC(F)(F)F)n1 + [H]", "enthalpy_of_homolysis_kcal_per_mol": 116.4}
{"bond": "C-H", "radicals_formed": "FC(F)c1c[c]nc(C(Cl)OCc2nnncc2OC(F)(F)F)n1 + [H]", "enthalpy_of_homolysis_kcal_per_mol": 107.6}
{"bond": "C-H", "radicals_formed": "FC(F)c1ccnc([C](Cl)OCc2nnncc2OC(F)(F)F)n1 + [H]", "enthalpy_of_homolysis_kcal_per_mol": 85.5}
{"bond": "C-H", "radicals_formed": "FC(F)c1ccnc(C(Cl)O[CH]c2nnncc2OC(F)(F)F)n1 + [H]", "enthalpy_of_homolysis_kcal_per_mol": 86.1}
{"bond": "C-H", "radicals_formed": "FC(F)c1ccnc(C(Cl)OCc2nnn[c]c2OC(F)(F)F)n1 + [H]", "enthalpy_of_homolysis_kcal_per_mol": 107.8}

## FC(F)c1ccnnn1

{"bond": "C-F", "radicals_formed": "[F] + F[CH]c1ccnnn1", "enthalpy_of_homolysis_kcal_per_mol": 106.5}
{"bond": "C-C", "radicals_formed": "F[CH]F + [c]1ccnnn1", "enthalpy_of_homolysis_kcal_per_mol": 99.7}
{"bond": "C-H", "radicals_formed": "FC(F)c1[c]cnnn1 + [H]", "enthalpy_of_homolysis_kcal_per_mol": 112.9}
{"bond": "C-H", "radicals_formed": "FC(F)c1c[c]nnn1 + [H]", "enthalpy_of_homolysis_kcal_per_mol": 108.6}

## FC(F)c1ccoc1

{"bond": "C-F", "radicals_formed": "[F] + F[CH]c1ccoc1", "enthalpy_of_homolysis_kcal_per_mol": 109.4}
{"bond": "C-C", "radicals_formed": "F[CH]F + [c]1ccoc1", "enthalpy_of_homolysis_kcal_per_mol": 112.6}
{"bond": "C-H", "radicals_formed": "F[C](F)c1ccoc1 + [H]", "enthalpy_of_homolysis_kcal_per_mol": 95.7}
{"bond": "C-H", "radicals_formed": "FC(F)c1[c]coc1 + [H]", "enthalpy_of_homolysis_kcal_per_mol": 120.8}
{"bond": "C-H", "radicals_formed": "FC(F)c1c[c]oc1 + [H]", "enthalpy_of_homolysis_kcal_per_mol": 120.2}
{"bond": "C-H", "radicals_formed": "FC(F)c1[c]occ1 + [H]", "enthalpy_of_homolysis_kcal_per_mol": 121.3}

## FC(F)c1ccsn1

{"bond": "C-F", "radicals_formed": "[F] + F[CH]c1ccsn1", "enthalpy_of_homolysis_kcal_per_mol": 108.8}
{"bond": "C-C", "radicals_formed": "F[CH]F + [c]1ccsn1", "enthalpy_of_homolysis_kcal_per_mol": 104.2}
{"bond": "C-H", "radicals_formed": "FC(F)c1[c]csn1 + [H]", "enthalpy_of_homolysis_kcal_per_mol": 117.9}
{"bond": "C-H", "radicals_formed": "FC(F)c1c[c]sn1 + [H]", "enthalpy_of_homolysis_kcal_per_mol": 117.5}

## FC(F)c1cn[nH]c1

{"bond": "C-F", "radicals_formed": "[F] + F[CH]c1cn[nH]c1", "enthalpy_of_homolysis_kcal_per_mol": 110.4}
{"bond": "C-C", "radicals_formed": "F[CH]F + [c]1cn[nH]c1", "enthalpy_of_homolysis_kcal_per_mol": 113.0}
{"bond": "C-H", "radicals_formed": "F[C](F)c1cn[nH]c1 + [H]", "enthalpy_of_homolysis_kcal_per_mol": 95.9}
{"bond": "C-H", "radicals_formed": "FC(F)c1[c]n[nH]c1 + [H]", "enthalpy_of_homolysis_kcal_per_mol": 118.0}
{"bond": "N-H", "radicals_formed": "FC(F)C1=C[N]N=C1 + [H]", "enthalpy_of_homolysis_kcal_per_mol": 110.7}
{"bond": "C-H", "radicals_formed": "FC(F)c1[c][nH]nc1 + [H]", "enthalpy_of_homolysis_kcal_per_mol": 120.1}

## FC(F)c1cnccn1

{"bond": "C-F", "radicals_formed": "[F] + F[CH]c1cnccn1", "enthalpy_of_homolysis_kcal_per_mol": 107.1}
{"bond": "C-C", "radicals_formed": "F[CH]F + [c]1cnccn1", "enthalpy_of_homolysis_kcal_per_mol": 100.5}
{"bond": "C-H", "radicals_formed": "F[C](F)c1cnccn1 + [H]", "enthalpy_of_homolysis_kcal_per_mol": 103.9}
{"bond": "C-H", "radicals_formed": "FC(F)c1[c]nccn1 + [H]", "enthalpy_of_homolysis_kcal_per_mol": 108.5}
{"bond": "C-H", "radicals_formed": "FC(F)c1cn[c]cn1 + [H]", "enthalpy_of_homolysis_kcal_per_mol": 108.3}
{"bond": "C-H", "radicals_formed": "FC(F)c1cnc[c]n1 + [H]", "enthalpy_of_homolysis_kcal_per_mol": 108.5}

## FC(F)c1cncnn1

{"bond": "C-F", "radicals_formed": "[F] + F[CH]c1cncnn1", "enthalpy_of_homolysis_kcal_per_mol": 107.6}
{"bond": "C-C", "radicals_formed": "F[CH]F + [c]1cncnn1", "enthalpy_of_homolysis_kcal_per_mol": 101.4}
{"bond": "C-H", "radicals_formed": "FC(F)c1[c]ncnn1 + [H]", "enthalpy_of_homolysis_kcal_per_mol": 106.6}
{"bond": "C-H", "radicals_formed": "FC(F)c1cn[c]nn1 + [H]", "enthalpy_of_homolysis_kcal_per_mol": 111.0}

## FC(F)c1cnns1

{"bond": "C-F", "radicals_formed": "[F] + F[CH]c1cnns1", "enthalpy_of_homolysis_kcal_per_mol": 105.5}
{"bond": "C-C", "radicals_formed": "F[CH]F + [c]1cnns1", "enthalpy_of_homolysis_kcal_per_mol": 108.2}
{"bond": "C-H", "radicals_formed": "F[C](F)c1cnns1 + [H]", "enthalpy_of_homolysis_kcal_per_mol": 92.3}
{"bond": "C-H", "radicals_formed": "FC(F)c1[c]nns1 + [H]", "enthalpy_of_homolysis_kcal_per_mol": 117.0}